## Calculated effects of one substituent (gas phase, 298.15 K, ±0.5 kcal/mol)

### Deprotonation enthalpy

| substituent | molecule | product | deprotonation enthalpy (kcal/mol) |
| --- | --- | --- | --- |
| formyl | CC(C)(C=O)CC(N)=O | CC(C)(C=O)[CH-]C(N)=O | 364.1 |
| acetyl | CC(=O)C(C)(C)CC(N)=O | CC(=O)C(C)(C)[CH-]C(N)=O | 364.3 |
| hydroxy | CC(C)(O)CC(N)=O | CC(C)(O)[CH-]C(N)=O | 366.3 |
| methoxycarbonyl | COC(=O)C(C)(C)CC(N)=O | COC(=O)C(C)(C)[CH-]C(N)=O | 370.0 |
| vinyl | C=CC(C)(C)CC(N)=O | C=CC(C)(C)[CH-]C(N)=O | 370.8 |
| aminomethyl | CC(C)(CN)CC(N)=O | CC(C)([CH-]C(N)=O)CN | 370.8 |
| methyl | CC(C)(C)CC(N)=O | CC(C)(C)[CH-]C(N)=O | 372.6 |
| H | CC(C)CC(N)=O | CC(C)[CH-]C(N)=O | 374.5 |

### Proton affinity

| substituent | molecule | product | proton affinity (kcal/mol) |
| --- | --- | --- | --- |
| cyanomethyl | CN(C=O)CCC#N | CN(C=[OH+])CCC#N | 207.4 |
| ethynyl | C#CCN(C)C=O | C#CCN(C)C=[OH+] | 210.2 |
| propynyl | CC#CCN(C)C=O | CC#CCN(C)C=[OH+] | 213.4 |
| isopropenyl | C=C(C)CN(C)C=O | C=C(C)CN(C)C=[OH+] | 213.5 |
| phenyl | CN(C=O)Cc1ccccc1 | CN(C=[OH+])Cc1ccccc1 | 214.8 |
| allyl | C=CCCN(C)C=O | C=CCCN(C)C=[OH+] | 215.5 |
| 4-methylphenyl | Cc1ccc(CN(C)C=O)cc1 | Cc1ccc(CN(C)C=[OH+])cc1 | 216.7 |
| 2-hydroxyethyl | CN(C=O)CCCO | CN(C=[OH+])CCCO | 219.2 |